# Computed electron affinities of radicals (gas phase, 298.15 K, ±0.5 kcal/mol)

{"radical": "[CH2]S(=O)(=O)N1CCC(O)CC1=O", "anion": "[CH2-]S(=O)(=O)N1CCC(O)CC1=O", "electron_affinity_kcal_per_mol": 59.2}
{"radical": "CS(=O)(=O)N1CCC([O])CC1=O", "anion": "CS(=O)(=O)N1CCC([O-])CC1=O", "electron_affinity_kcal_per_mol": 66.6}
{"radical": "CS(=O)(=O)N1CCC(O)[CH]C1=O", "anion": "CS(=O)(=O)N1CCC(O)[CH-]C1=O", "electron_affinity_kcal_per_mol": 61.6}
{"radical": "[CH2]S(=O)(=O)N1CCC(S)CC1=O", "anion": "[CH2-]S(=O)(=O)N1CCC(S)CC1=O", "electron_affinity_kcal_per_mol": 60.9}
{"radical": "CS(=O)(=O)N1CCC([S])CC1=O", "anion": "CS(=O)(=O)N1CCC([S-])CC1=O", "electron_affinity_kcal_per_mol": 67.8}
{"radical": "CS(=O)(=O)N1CCC(S)[CH]C1=O", "anion": "CS(=O)(=O)N1CCC(S)[CH-]C1=O", "electron_affinity_kcal_per_mol": 58.2}